**Computed enthalpies of isomers (gas phase, 298.15 K)**

C13H17N5O5 (±1 kcal/mol)

isomer,relative enthalpy (kcal/mol)
CC(=O)c1cc(O[C@H]2C[C@H](/C=N/O)N[C@@H]2CN)c([N+](=O)[O-])cn1,0.1
COC(=O)c1ccc(CN[C@]2([N+](=O)[O-])OCC[C@@H]3CN[C@@H]32)nn1,0.0

C13H20N3P (±0.3 kcal/mol)

isomer,relative enthalpy (kcal/mol)
CP(C)[C@H]1CCCC[C@H]1/N=N/c1cccnc1,0.2
CP(C)[C@H]1CCCC[C@@H]1/N=N/c1cccnc1,0.0

C6H11NO3 (±0.2 kcal/mol)

isomer,relative enthalpy (kcal/mol)
NC(=O)/C=C(/O)CCCO,7.1
NC(=O)/C=C(\O)CCCO,0.0

C3H6N2O3 (±0.4 kcal/mol)

isomer,relative enthalpy (kcal/mol)
O=[N+]([O-])C/N=C/CO,118.8
O=[N+]([O-])[C@H]1NCCO1,111.6
N=C(CCO)[N+](=O)[O-],109.7
N[C@H](C=O)C[N+](=O)[O-],108.0
NCC(=O)CON=O,107.2
C/N=C(\O)C[N+](=O)[O-],106.6
NC(=O)CC[N+](=O)[O-],83.8
N[C@H](CC(=O)O)N=O,76.1
NCC(=O)O/N=C\O,70.7
CC(=O)NC(=O)NO,47.5
NCN(C=O)C(=O)O,16.7
CNC(=O)NC(=O)O,0.0

C6H11BrO3S (±0.2 kcal/mol)

isomer,relative enthalpy (kcal/mol)
CS(=O)(=O)CC[C@H](Br)[C@@H]1CO1,0.3
CS(=O)(=O)CC[C@H](Br)[C@H]1CO1,0.0

C14H21FN4O2 (±0.3 kcal/mol)

isomer,relative enthalpy (kcal/mol)
CCOc1cc(NC(=O)[C@H]2CCCC[C@@H]2NN)cnc1F,0.8
CCOc1cc(NC(=O)[C@H]2CCCC[C@H]2NN)cnc1F,0.0

C7H9ClO2 (±0.5 kcal/mol)

isomer,relative enthalpy (kcal/mol)
COC(=O)[C@H]1[C@@H]2[C@@H](CCl)[C@H]12,43.2
CC#CC[C@H](Cl)OC(C)=O,24.5
C#CCC[C@H](Cl)CC(=O)O,20.2
CC#CC[C@H](CCl)C(=O)O,18.1
O=C(O)CC1=C[C@H](CCl)C1,14.9
CC(=O)OC1=CCC[C@H]1Cl,0.0

C11H11FO3S (±0.3 kcal/mol)

isomer,relative enthalpy (kcal/mol)
CS(=O)(=O)[C@H](C=O)/C=C\c1ccc(F)cc1,1.3
CS(=O)(=O)[C@H](C=O)/C=C/c1ccc(F)cc1,0.0